Electron affinities of radicals, computed (isolated molecules, 298.15 K, ±0.02 eV)

radical,anion,electron affinity (eV)
C#CC[N]CC(C)(C)C,C#CC[N-]CC(C)(C)C,1.181
CC(C)(C)C=CC[O],CC(C)(C)C=CC[O-],1.968
[CH2]C(=O)OCC(C)C=O,[CH2-]C(=O)OCC(C)C=O,2.099
C[C](C=O)COC(C)=O,CC(=O)OC[C-](C)C=O,2.120
COC([CH]C(=O)O)OC,COC([CH-]C(=O)O)OC,2.199
O=C1C[C]1OC(F)(F)F,O=C1C[C-]1OC(F)(F)F,2.418
NC([S])c1ccccc1,NC([S-])c1ccccc1,2.425
[O]c1cncc(O)c1,[O-]c1cncc(O)c1,2.598
FC1CC2=C1N=C[N]2,FC1Cc2[n-]cnc21,2.969
[C]#CCNCC(C)(C)C,[C-]#CCNCC(C)(C)C,3.040
[C]#CC(C)CCBr,[C-]#CC(C)CCBr,3.181
COC(CC([O])=O)OC,COC(CC(=O)[O-])OC,3.552
[NH]C(=O)c1nnn[nH]1,[NH-]C(=O)c1nnn[nH]1,3.866
NC(=O)C1=NN=N[N]1,NC(=O)c1nnn[n-]1,4.588